Bonds broken and formed (calculated, gas phase, 298.15 K, bond dissociation enthalpies in kcal/mol, ±0.5 kcal/mol)

CSC(=CCCl)C1CC1 + OO (hydrogen peroxide) -> CSC(O)=CCCl + OC1CC1 (hydroxycyclopropane): ΔH -51.4 kcal/mol
  broken: C-C in CSC(=CCCl)C1CC1 103.5, O-O in OO (hydrogen peroxide) 50.1
  formed: C-O in CSC(O)=CCCl 102.3, C-O in OC1CC1 (hydroxycyclopropane) 102.7

[N-]=[N+]=Nc1ccc(C2CC2)o1 + ClCl (chlorine) -> ClC1CC1 (chlorocyclopropane) + [N-]=[N+]=Nc1ccc(Cl)o1: ΔH -12.4 kcal/mol
  broken: C-C in [N-]=[N+]=Nc1ccc(C2CC2)o1 122.8, Cl-Cl in ClCl (chlorine) 57.8
  formed: C-Cl in ClC1CC1 (chlorocyclopropane) 91.7, C-Cl in [N-]=[N+]=Nc1ccc(Cl)o1 101.3